Bond lengths and angles (computed, gas phase, atoms numbered as in the SMILES, hydrogens last)

COCOC(=O)/C=C\OC(C)=O:

bond	length (Å)
C1-O2	1.419
O2-C3	1.378
C3-O4	1.435
O4-C5	1.357
C5=O6	1.205
C5-C7	1.472
C7=C8	1.336
C8-O9	1.359
O9-C10	1.375
C10-C11	1.493
C10=O12	1.197

angle	value (degrees)
C1-O2-C3	113.7
O2-C3-O4	111.7
C3-O4-C5	117.1
O4-C5-O6	124.2
O4-C5-C7	109.1
O6-C5-C7	126.7
C5-C7-C8	125.1
C7-C8-O9	122.3
C8-O9-C10	116.7
O9-C10-C11	109.6
O9-C10-O12	123.4
C11-C10-O12	127.0

COCOC(=O)/C=C/S(C)(=O)=O:

bond	length (Å)
C1-O2	1.421
O2-C3	1.373
C3-O4	1.445
O4-C5	1.342
C5=O6	1.205
C5-C7	1.487
C7=C8	1.330
C8-S9	1.760
S9-C10	1.764
S9=O11	1.432
S9=O12	1.432

angle	value (degrees)
C1-O2-C3	114.0
O2-C3-O4	111.4
C3-O4-C5	117.2
O4-C5-O6	125.4
O4-C5-C7	110.2
O6-C5-C7	124.4
C5-C7-C8	119.6
C7-C8-S9	120.4
C8-S9-C10	102.7
C8-S9-O11	107.1
C8-S9-O12	108.4
C10-S9-O11	108.1
C10-S9-O12	108.4
O11-S9-O12	120.7

COCOC(=O)/C=C/c1ccc(F)cc1:

bond	length (Å)
C1-O2	1.420
O2-C3	1.377
C3-O4	1.436
O4-C5	1.352
C5=O6	1.207
C5-C7	1.474
C7=C8	1.339
C8-C9	1.461
C9:C10	1.397
C10:C11	1.389
C11:C12	1.381
C12-F13	1.340
C12:C14	1.386
C14:C15	1.385
C15:C9	1.401

angle	value (degrees)
C1-O2-C3	113.7
O2-C3-O4	111.6
C3-O4-C5	117.3
O4-C5-O6	124.3
O4-C5-C7	110.1
O6-C5-C7	125.6
C5-C7-C8	119.7
C7-C8-C9	126.8
C8-C9-C10	118.7
C8-C9-C15	122.9
C10-C9-C15	118.5
C9-C10-C11	121.4
C10-C11-C12	118.2
C11-C12-F13	119.0

COCOC(=O)/C=C\c1ccc(N)cc1:

bond	length (Å)
C1-O2	1.417
O2-C3	1.381
C3-O4	1.428
O4-C5	1.364
C5=O6	1.206
C5-C7	1.468
C7=C8	1.352
C8-C9	1.457
C9:C10	1.404
C10:C11	1.383
C11:C12	1.397
C12-N13	1.388
C12:C14	1.398
C14:C15	1.383
C15:C9	1.404

angle	value (degrees)
C1-O2-C3	112.9
O2-C3-O4	112.0
C3-O4-C5	115.6
O4-C5-O6	122.5
O4-C5-C7	108.6
O6-C5-C7	129.0
C5-C7-C8	130.6
C7-C8-C9	136.1
C8-C9-C10	116.0
C8-C9-C15	126.7
C10-C9-C15	117.3
C9-C10-C11	122.1
C10-C11-C12	120.0
C11-C12-N13	120.7

COCOC(=O)/C=C/c1ccco1:

bond	length (Å)
C1-O2	1.419
O2-C3	1.372
C3-O4	1.441
O4-C5	1.344
C5=O6	1.209
C5-C7	1.473
C7=C8	1.341
C8-C9	1.435
C9:C10	1.365
C10:C11	1.426
C11:C12	1.357
C12:O13	1.356
O13:C9	1.364

angle	value (degrees)
C1-O2-C3	112.9
O2-C3-O4	108.2
C3-O4-C5	114.4
O4-C5-O6	123.2
O4-C5-C7	111.1
O6-C5-C7	125.7
C5-C7-C8	119.5
C7-C8-C9	125.1
C8-C9-C10	131.5
C8-C9-O13	118.6
C10-C9-O13	109.8
C9-C10-C11	106.5
C10-C11-C12	105.9
C11-C12-O13	110.9

COc1ccc(/C=C\C(=O)OCC(C)C)cc1:

bond	length (Å)
C1-O2	1.416
O2-C3	1.356
C3:C4	1.396
C4:C5	1.380
C5:C6	1.407
C6-C7	1.460
C7=C8	1.350
C8-C9	1.471
C9=O10	1.210
C9-O11	1.350
O11-C12	1.436
C12-C13	1.518
C13-C14	1.522
C13-C15	1.523
C6:C16	1.398
C16:C17	1.391
C17:C3	1.393

angle	value (degrees)
C1-O2-C3	117.1
O2-C3-C4	115.9
O2-C3-C17	124.5
C4-C3-C17	119.6
C3-C4-C5	119.7
C4-C5-C6	121.9
C5-C6-C7	116.0
C5-C6-C16	117.5
C7-C6-C16	126.6
C6-C7-C8	136.0
C7-C8-C9	130.8
C8-C9-O10	128.6
C8-C9-O11	108.8
O10-C9-O11	122.6